# Reaction enthalpies from bond strengths, computed (gas phase, 298.15 K, bond dissociation enthalpies in kcal/mol, ±0.5 kcal/mol)

NCN1CCCCC1 + Cl -> NCN1CCC(Cl)CC1 + [H][H]; broken C-H in NCN1CCCCC1 99.0, Cl-H in Cl 103.0; formed C-Cl in NCN1CCC(Cl)CC1 86.1, H-H in [H][H] 104.1; ΔH 202.0 - 190.2 = 11.8 kcal/mol

NN1CCC(Br)CC1 + Cl -> ClN1CCC(Br)CC1 + N; broken N-N in NN1CCC(Br)CC1 64.3, Cl-H in Cl 103.0; formed N-Cl in ClN1CCC(Br)CC1 59.0, N-H in N 107.2; ΔH 167.3 - 166.2 = 1.1 kcal/mol

NN1CCC(C=O)CC1 + ClCl -> O=CCl + NN1CCC(Cl)CC1; broken C-C in NN1CCC(C=O)CC1 82.9, Cl-Cl in ClCl 57.8; formed C-Cl in O=CCl 82.9, C-Cl in NN1CCC(Cl)CC1 85.8; ΔH 140.7 - 168.7 = -28.0 kcal/mol

NN1CCC(F)CC1 + C -> CC1CCN(N)CC1 + F; broken C-F in NN1CCC(F)CC1 115.4, C-H in C 104.7; formed C-C in CC1CCN(N)CC1 89.6, F-H in F 136.3; ΔH 220.1 - 225.9 = -5.8 kcal/mol

NN1CCC(S)CC1 + Cl -> NCl + SC1CCNCC1; broken N-N in NN1CCC(S)CC1 63.2, Cl-H in Cl 103.0; formed N-Cl in NCl 61.3, N-H in SC1CCNCC1 95.7; ΔH 166.2 - 157.0 = 9.2 kcal/mol

O=C(O)C1CCN(Br)CC1 + BrBr -> BrC1CCN(Br)CC1 + O=C(O)Br; broken C-C in O=C(O)C1CCN(Br)CC1 91.7, Br-Br in BrBr 46.0; formed C-Br in BrC1CCN(Br)CC1 71.5, C-Br in O=C(O)Br 68.8; ΔH 137.7 - 140.3 = -2.6 kcal/mol

O=C(O)C1CCN(C(=O)O)CC1 + O -> O=C(O)N1CCC(O)CC1 + O=CO; broken C-C in O=C(O)C1CCN(C(=O)O)CC1 91.4, O-H in O 118.6; formed C-O in O=C(O)N1CCC(O)CC1 95.7, C-H in O=CO 98.4; ΔH 210.0 - 194.1 = 15.9 kcal/mol